Isomers, computed (isolated molecules, 298.15 K)

C6H8O4 (±0.2 kcal/mol):

| isomer | relative enthalpy (kcal/mol) |
| --- | --- |
| COC(=O)/C=C/CC(=O)O | 0.0 |
| COC(=O)/C=C\CC(=O)O | 0.1 |

C12H12N4 (±0.3 kcal/mol):

| isomer | relative enthalpy (kcal/mol) |
| --- | --- |
| C(=C\[C@H]1Cc2cccnc2C1)/c1cn[nH]n1 | 0.0 |
| C(=C/[C@H]1Cc2cccnc2C1)/c1cn[nH]n1 | 1.1 |

C13H24N2O4 (±0.8 kcal/mol):

| isomer | relative enthalpy (kcal/mol) |
| --- | --- |
| CN[C@H]1CCN[C@H]2CCC[C@](O)(C(=O)OC)O[C@@H]2C1 | 0.0 |
| CO[C@H]1CC[C@@]2(N)[C@H](NO)[C@H](CCO)C[C@@]12C(C)=O | 32.6 |
| CCO[C@H]1[C@H](NO)[C@H]2C[C@H]2C[C@@H]1N(CCO)C(C)=O | 48.7 |
| O=[N+]([O-])[C@H](O)CN1CCCC[C@H]2C[C@@H](CCO)C[C@H]21 | 57.9 |

C5H6N4O (±0.2 kcal/mol):

| isomer | relative enthalpy (kcal/mol) |
| --- | --- |
| NC(=O)/C=C\c1nnc[nH]1 | 0.0 |
| NC(=O)/C=C/c1nnc[nH]1 | 5.0 |

C12H9NO (±0.2 kcal/mol):

| isomer | relative enthalpy (kcal/mol) |
| --- | --- |
| C#CC/C(O)=C/c1ccc(C#N)cc1 | 0.0 |
| C#CC/C(O)=C\c1ccc(C#N)cc1 | 2.3 |

C10H19N3O (±0.2 kcal/mol):

| isomer | relative enthalpy (kcal/mol) |
| --- | --- |
| CC(=O)N[C@H]1CC[C@H]2NCNC[C@@H]2C1 | 0.0 |
| CC(=O)N[C@H]1CC[C@@H]2NCNC[C@H]2C1 | 1.8 |
| CC(=O)N[C@H]1CC[C@@H]2NCNC[C@@H]2C1 | 2.8 |
| CC(=O)N[C@H]1CC[C@H]2NCNC[C@H]2C1 | 6.9 |

C11H14O2 (±0.2 kcal/mol):

| isomer | relative enthalpy (kcal/mol) |
| --- | --- |
| C(=C\C1CCC1)/OCc1ccco1 | 0.0 |
| C(=C/C1CCC1)/OCc1ccco1 | 0.5 |

C10H11FO2 (±0.6 kcal/mol):

| isomer | relative enthalpy (kcal/mol) |
| --- | --- |
| O=C(CCc1ccccc1)[C@H](O)F | 0.0 |
| CC(=O)C[C@H](O)c1ccc(F)cc1 | 1.1 |
| COCCC(=O)c1ccc(F)cc1 | 14.9 |
| O[C@H](Cc1ccc(F)cc1)[C@@H]1CO1 | 30.4 |
| O[C@H](C[C@H]1CO1)c1ccc(F)cc1 | 31.5 |